# Conformers (computed, gas phase, atoms numbered as in the SMILES, hydrogens last, ±0.1 kcal/mol)

## COc1ccc([C@@H]2C[C@H]2c2ccc(N)cc2)cc1

| conformer | shape | ΔE (kcal/mol) |
| --- | --- | --- |
| 1 | C1-O2-C3-C4 180°; C5-C6-C7-C8 30°; C8-C9-C10-C11 29°; C12-C13-N14-H30 -28° | 0.00 |
| 2 | C1-O2-C3-C4 -179°; C5-C6-C7-C8 35°; C8-C9-C10-C11 -44°; C12-C13-N14-H30 -156° | 0.52 |
| 3 | C1-O2-C3-C4 179°; C5-C6-C7-C8 163°; C8-C9-C10-C11 -150°; C12-C13-N14-H30 155° | 0.60 |
| 4 | C1-O2-C3-C4 0°; C5-C6-C7-C8 124°; C8-C9-C10-C11 126°; C12-C13-N14-H30 -157° | 1.28 |
| 5 | C1-O2-C3-C4 0°; C5-C6-C7-C8 -56°; C8-C9-C10-C11 133°; C12-C13-N14-H30 28° | 1.31 |

## COc1ccc([C@@H]2C[C@H]2c2ccccc2)cc1

| conformer | shape | ΔE (kcal/mol) |
| --- | --- | --- |
| 1 | C1-O2-C3-C4 0°; C5-C6-C7-C8 -151°; C8-C9-C10-C11 31° | 0.00 |
| 2 | C1-O2-C3-C4 -1°; C5-C6-C7-C8 29°; C8-C9-C10-C11 30° | 0.13 |
| 3 | C1-O2-C3-C4 -179°; C5-C6-C7-C8 134°; C8-C9-C10-C11 30° | 0.61 |
| 4 | C1-O2-C3-C4 178°; C5-C6-C7-C8 -57°; C8-C9-C10-C11 33° | 0.71 |